## Calculated bond lengths and angles (gas phase, atoms numbered as in the SMILES, hydrogens last)

### COC1CCN(S)CC1

| bond | length (Å) |
| --- | --- |
| C1-O2 | 1.409 |
| O2-C3 | 1.421 |
| C3-C4 | 1.525 |
| C4-C5 | 1.521 |
| C5-N6 | 1.464 |
| N6-S7 | 1.691 |
| N6-C8 | 1.465 |
| C8-C9 | 1.520 |
| C9-C3 | 1.518 |

| angle | value (degrees) |
| --- | --- |
| C1-O2-C3 | 113.3 |
| O2-C3-C4 | 111.9 |
| O2-C3-C9 | 107.0 |
| C4-C3-C9 | 109.5 |
| C3-C4-C5 | 111.0 |
| C4-C5-N6 | 110.1 |
| C5-N6-S7 | 113.2 |
| C5-N6-C8 | 111.7 |
| S7-N6-C8 | 113.2 |
| N6-C8-C9 | 110.0 |
| C8-C9-C3 | 111.3 |

### COC(=O)/C=C\C=N/c1ccc(N)cc1

| bond | length (Å) |
| --- | --- |
| C1-O2 | 1.431 |
| O2-C3 | 1.345 |
| C3=O4 | 1.207 |
| C3-C5 | 1.478 |
| C5=C6 | 1.344 |
| C6-C7 | 1.466 |
| C7=N8 | 1.283 |
| N8-C9 | 1.408 |
| C9:C10 | 1.396 |
| C10:C11 | 1.385 |
| C11:C12 | 1.398 |
| C12-N13 | 1.398 |
| C12:C14 | 1.395 |
| C14:C15 | 1.389 |
| C15:C9 | 1.396 |

| angle | value (degrees) |
| --- | --- |
| C1-O2-C3 | 114.4 |
| O2-C3-O4 | 123.2 |
| O2-C3-C5 | 109.9 |
| O4-C3-C5 | 126.9 |
| C3-C5-C6 | 124.9 |
| C5-C6-C7 | 126.3 |
| C6-C7-N8 | 125.6 |
| C7-N8-C9 | 120.5 |
| N8-C9-C10 | 118.5 |
| N8-C9-C15 | 122.8 |
| C10-C9-C15 | 118.6 |
| C9-C10-C11 | 120.7 |
| C10-C11-C12 | 120.7 |
| C11-C12-N13 | 120.5 |